Calculated geometry (gas phase, Å, at the energy minimum)

O=C(CCO)CCF, C5H9FO2

17
C5H9FO2
C 0.4639 -0.0978 0.0859
H 0.0025 1.6533 -1.0058
O 1.1010 -1.0924 -0.1975
C 0.4805 0.4308 1.5069
H -1.3906 0.7100 -0.5100
H 1.5190 0.4853 1.8348
H -0.2225 -0.1945 3.4537
H 0.0336 1.4220 1.5690
H 0.1392 -1.5307 2.3282
C -0.3885 -0.0446 -2.2805
F -1.5977 -0.5618 2.0367
C -0.3804 0.6321 -0.9231
C -0.2603 -0.5224 2.4172
O 0.9006 -0.0824 -2.8599
H -0.8015 -1.0519 -2.1843
H 1.4218 -0.6688 -2.3040
H -1.0208 0.5138 -2.9672

Rotational constants (GHz): 4.332, 1.045, 0.959

CO[C@@H]1C[C@@H]2[C@@H](C)C[C@](Cl)(OC(F)(F)F)[C@H]2C1, C11H16ClF3O2

33
C11H16ClF3O2
C -1.5478 -1.0647 -0.3677
H -2.9396 3.1835 -0.6241
H 1.6808 -1.5500 0.3837
C -0.4514 -2.0277 0.1488
C -1.1135 0.2953 0.1520
H -0.5110 3.2880 0.5939
F 4.2518 1.9521 -0.0818
O -0.0623 -2.8493 -0.9368
H -1.4114 1.4688 -1.6026
H -2.8264 2.3821 0.9437
H 0.0733 -4.6148 0.1345
F 3.1215 0.3235 -0.9076
H 0.9358 -4.5362 -1.4190
H 0.6816 -1.0561 1.7552
H -1.3644 0.3720 1.2161
C 0.6732 -3.9796 -0.5243
C 3.1689 1.2151 0.0888
H -1.5083 -1.0853 -1.4585
H 1.5903 -3.7008 0.0011
C 0.7158 -1.1380 0.6684
C -0.2288 2.5159 -0.1184
C 0.8357 1.5828 0.5043
C 0.3991 0.2038 0.0385
H -2.5441 -1.3701 -0.0557
C -1.4386 1.6234 -0.5203
H 0.2181 3.0042 -0.9824
H -3.5978 1.5614 -0.4171
F 3.2961 0.5257 1.2182
C -2.7790 2.2232 -0.1348
O 2.1087 2.0472 0.0782
Cl 0.7627 1.7032 2.3027
H -0.8283 -2.6676 0.9537
H 0.6392 0.1688 -1.0307

Rotational constants (GHz): 0.481, 0.375, 0.258